Calculated electron affinities of radicals (isolated molecules, 298.15 K, ±0.5 kcal/mol):

radical: anion | electron affinity (kcal/mol)
CCC1=CC(=O)[N]C=C1: CCc1cc[n-]c(=O)c1 | 61.7
[CH2]C(=O)Nc1cc(O)cc(F)n1: [CH2-]C(=O)Nc1cc(O)cc(F)n1 | 52.5
CC(=O)[N]c1cc(O)cc(F)n1: CC(=O)[N-]c1cc(O)cc(F)n1 | 75.2
CC(=O)Nc1cc([O])cc(F)n1: CC(=O)Nc1cc([O-])cc(F)n1 | 80.1
CC(C)(C)C1CCCC1[O]: CC(C)(C)C1CCCC1[O-] | 46.0